Calculated forces (±0.9 kJ/mol/Å), one bond to hydrogen stretched or pressed. Atoms in the order of the SMILES, hydrogens last

molecule	bond	relaxed length (Å)	length (Å)	force on H, away from its neighbour (kJ/mol/Å)	energy above the relaxed shape (kJ/mol)
C=C(/C=C\c1ccc(C(F)(F)F)cc1)OC(C)=O	C17–H28	1.087	1.413	-445.2	98.1
C#CC[C@@H](OC(C)=O)c1ccc(Cl)cc1	C10–H23	1.081	1.298	-404.6	53.6
N#Cc1ccc(/C=C/[C@@H]2C[C@@H]2C2CCC2)cc1	C15–H32	1.091	1.418	-422.2	94.1
C=C/C=C/C(=O)[C@@H]1CO1	C2–H12	1.083	0.997	373.3	15.0